Geometry and vibrations, calculated (gas phase, Å, at the energy minimum):

**CO[C@@](O)(CC#N)Cc1ccc(Cl)cc1, C11H12ClNO2**

Frequencies (harmonic, cm-1): 33, 45, 62, 64, 110, 136, 156, 202, 221, 263, 284, 324, 351, 376, 379, 407, 413, 420, 432, 458, 510, 601, 629, 644, 693, 743, 779, 830, 846, 861, 884, 924, 963, 967, 986, 1037, 1060, 1074, 1109, 1120, 1126, 1161, 1187, 1198, 1214, 1235, 1252, 1293, 1314, 1327, 1339, 1350, 1417, 1440, 1471, 1480, 1483, 1514, 1522, 1532, 1620, 1647, 2303, 3029, 3062, 3085, 3106, 3118, 3134, 3154, 3177, 3198, 3212, 3215, 3773
Zero-point energy: 557 kJ/mol
Entropy at 298.15 K (vibrations below 60 cm^-1 counted as 60): 510.7 J/(mol K)
Rotational constants (GHz): 1.380, 0.232, 0.230

27
CO[C@@](O)(CC#N)Cc1ccc(Cl)cc1
C 1.56 -0.42 -1.71
C 0.14 -2.80 -1.54
H -3.30 0.14 1.10
H 1.91 0.79 0.60
C 0.76 -2.43 -2.73
C 0.23 -1.96 -0.44
C -0.02 2.17 1.83
O -1.30 0.26 1.01
H -0.85 2.87 1.79
O -0.37 1.83 -0.43
H -0.36 1.21 -1.17
C -0.20 1.09 0.75
H -0.41 -3.73 -1.49
H 1.07 -0.40 1.60
H 0.89 2.73 1.61
C 1.01 0.17 0.67
H 2.13 0.50 -1.78
C 0.08 1.60 3.16
H -0.26 -2.23 0.48
H -2.71 1.65 0.38
H -2.62 1.39 2.15
C 0.94 -0.76 -0.51
Cl 0.65 -3.48 -4.11
C 1.47 -1.25 -2.83
C -2.55 0.91 1.17
H 1.96 -0.99 -3.76
N 0.15 1.14 4.22

**CO[C@@](O)(CC#N)Cc1cccs1, C9H11NO2S**

Frequencies (harmonic, cm-1): 29, 57, 60, 78, 124, 133, 208, 223, 271, 286, 311, 373, 377, 406, 445, 456, 497, 573, 585, 610, 664, 715, 741, 767, 784, 849, 870, 878, 916, 926, 964, 1046, 1070, 1078, 1098, 1111, 1160, 1184, 1187, 1224, 1251, 1285, 1308, 1325, 1345, 1398, 1422, 1470, 1475, 1479, 1480, 1514, 1521, 1571, 2302, 3028, 3064, 3085, 3105, 3120, 3134, 3153, 3202, 3224, 3254, 3748
Zero-point energy: 494 kJ/mol
Entropy at 298.15 K (vibrations below 60 cm^-1 counted as 60): 479.9 J/(mol K)
Rotational constants (GHz): 1.398, 0.421, 0.417

24
CO[C@@](O)(CC#N)Cc1cccs1
H -0.93 0.42 -1.27
C -1.82 -0.70 1.54
H -0.38 1.54 1.29
C 0.20 0.70 0.91
C 2.77 1.48 -1.97
O 0.03 -1.50 0.17
N -0.74 -1.67 3.72
C -1.22 -1.24 2.76
H -2.55 -1.40 1.15
H 3.63 1.36 -2.61
C -0.77 -0.39 0.46
C 1.06 1.18 -0.21
H 1.80 3.24 -2.75
C 1.81 2.44 -2.03
C -0.66 -2.66 -0.28
S 2.48 0.36 -0.71
H -1.17 -3.17 0.55
H 0.80 0.31 1.73
H -0.01 2.94 -0.87
O -1.54 0.01 -0.64
H -1.37 -2.42 -1.06
C 0.82 2.27 -1.02
H -2.36 0.22 1.78
H 0.11 -3.33 -0.67

**CO[C@@](O)(CC#N)NC(C)=O, C6H10N2O3**

Frequencies (harmonic, cm-1): 44, 65, 72, 92, 96, 138, 179, 234, 265, 335, 372, 381, 393, 424, 491, 524, 548, 614, 664, 699, 704, 841, 896, 962, 988, 1024, 1054, 1065, 1100, 1176, 1188, 1217, 1231, 1244, 1288, 1342, 1407, 1442, 1464, 1472, 1487, 1497, 1498, 1524, 1541, 1724, 2299, 3050, 3058, 3083, 3134, 3136, 3145, 3170, 3171, 3555, 3617
Zero-point energy: 439 kJ/mol
Entropy at 298.15 K (vibrations below 60 cm^-1 counted as 60): 458.7 J/(mol K)
Rotational constants (GHz): 1.232, 0.993, 0.739

21
CO[C@@](O)(CC#N)NC(C)=O
H 3.57 -0.52 0.05
O 0.60 1.31 1.31
C 2.64 -0.31 0.56
H -0.98 2.04 -0.62
H -2.91 -1.55 -0.49
N -0.22 -0.50 0.08
H 2.15 -1.24 0.84
N -0.27 0.58 -3.31
C -2.26 -1.79 0.35
H 2.83 0.28 1.45
H -0.30 1.22 1.67
C -0.14 1.12 -2.29
C 0.58 0.73 0.05
H -1.64 -2.65 0.07
H -0.01 -1.16 -0.66
C -1.44 -0.58 0.67
H 0.66 2.59 -1.01
O 1.85 0.43 -0.37
C -0.00 1.72 -0.97
H -2.87 -2.04 1.21
O -1.85 0.30 1.42

**CO[C@@](O)(CC#N)Oc1ccccc1, C10H11NO3**

Frequencies (harmonic, cm-1): 29, 55, 92, 110, 114, 117, 182, 248, 258, 268, 329, 359, 373, 397, 411, 420, 466, 516, 578, 619, 644, 700, 707, 758, 809, 845, 890, 909, 932, 947, 986, 1005, 1016, 1024, 1046, 1070, 1098, 1148, 1173, 1187, 1189, 1212, 1241, 1248, 1283, 1316, 1324, 1350, 1380, 1463, 1481, 1488, 1499, 1526, 1530, 1638, 1646, 2302, 3053, 3091, 3137, 3149, 3166, 3187, 3196, 3208, 3215, 3229, 3826
Zero-point energy: 517 kJ/mol
Entropy at 298.15 K (vibrations below 60 cm^-1 counted as 60): 478.6 J/(mol K)
Rotational constants (GHz): 1.015, 0.601, 0.431

25
CO[C@@](O)(CC#N)Oc1ccccc1
C 0.78 1.97 2.63
H 0.27 -1.72 0.76
C -0.59 1.74 2.49
H -1.27 2.02 3.29
C 1.64 1.61 1.60
H -2.14 -1.05 -1.97
C -1.79 -2.06 0.57
H 1.16 2.43 3.53
O -1.28 -1.43 -2.19
O 0.89 -1.15 -1.68
C -0.22 0.80 0.32
H 2.70 1.79 1.69
C -0.39 -1.06 -1.19
N -2.86 -2.06 0.99
H 1.81 0.75 -0.37
O -0.77 0.25 -0.83
H -2.15 0.95 1.22
C -1.09 1.15 1.34
H 2.19 -0.49 -3.05
H -0.17 -3.01 -0.37
H 0.55 -0.75 -3.69
C 1.15 1.03 0.43
H 0.89 0.67 -2.68
C -0.44 -2.02 -0.00
C 1.13 -0.38 -2.85